**Reaction enthalpies from bond strengths (calculated, isolated molecules, 298.15 K, bond dissociation enthalpies in kJ/mol, ±2 kJ/mol)**

CC(C)(C)CCCCN + chlorine (ClCl) → hydrogen chloride (Cl) + CC(C)(C)CCCC(N)Cl; broken H-C in CC(C)(C)CCCCN 384.7, Cl-Cl in chlorine (ClCl) 242.0; formed H-Cl in hydrogen chloride (Cl) 431.1, C-Cl in CC(C)(C)CCCC(N)Cl 349.3; ΔH 626.7 - 780.4 = -153.7 kJ/mol

C=C(C)CC(=O)C=CN(C)C + hydrogen bromide (Br) → C=C(C)CC(=O)Br + C=CN(C)C; broken C-C in C=C(C)CC(=O)C=CN(C)C 428.8, Br-H in hydrogen bromide (Br) 364.7; formed C-Br in C=C(C)CC(=O)Br 289.9, C-H in C=CN(C)C 471.1; ΔH 793.5 - 761.0 = 32.5 kJ/mol

C=CC(=C)C=CCF + ammonia (N) → NF + C=CC(=C)C=CC; broken F-C in C=CC(=C)C=CCF 387.5, N-H in ammonia (N) 448.6; formed F-N in NF 291.8, C-H in C=CC(=C)C=CC 346.3; ΔH 836.1 - 638.1 = 198.0 kJ/mol

NC(=O)c1ccc(C=O)s1 + chloromethane (CCl) → CNC(=O)c1ccc(C=O)s1 + hydrogen chloride (Cl); broken N-H in NC(=O)c1ccc(C=O)s1 466.0, C-Cl in chloromethane (CCl) 349.7; formed N-C in CNC(=O)c1ccc(C=O)s1 394.7, H-Cl in hydrogen chloride (Cl) 431.1; ΔH 815.7 - 825.8 = -10.1 kJ/mol

CP(C)c1cnon1 + chloromethane (CCl) → methane (C) + CP(C)c1nonc1Cl; broken H-C in CP(C)c1cnon1 498.7, C-Cl in chloromethane (CCl) 349.7; formed H-C in methane (C) 438.0, C-Cl in CP(C)c1nonc1Cl 416.3; ΔH 848.4 - 854.3 = -5.9 kJ/mol

CSc1cc(C=O)no1 + hydrogen ([H][H]) → formaldehyde (C=O) + CSc1ccno1; broken C-C in CSc1cc(C=O)no1 421.2, H-H in hydrogen ([H][H]) 435.4; formed C-H in formaldehyde (C=O) 368.5, C-H in CSc1ccno1 487.2; ΔH 856.6 - 855.7 = 0.9 kJ/mol